Calculated reaction thermochemistry (gas phase, 298.15 K, ±0.7 kcal/mol)

reaction,type,ΔH (kcal/mol),ΔG (kcal/mol)
C#CCNC(=O)C(N)C(F)(F)F + C ⇌ C#CCNC=O + CC(N)C(F)(F)F,exchange of groups with methane,4.3,1.6
C#CCNC(=O)C(N)C(F)(F)F + ClCl ⇌ C#CCNC(=O)C(N)(Cl)C(F)(F)F + Cl,chlorination of a saturated carbon,-28.9,-27.9
C#CCNC(=O)C(N)C(F)(F)F + [H][H] ⇌ C=CCNC(=O)C(N)C(F)(F)F,hydrogenation of the C#C bond to C=C,-42.4,-33.4
C#CCNC(=O)C(N)C(F)(F)F + ClCl ⇌ C#CC(Cl)NC(=O)C(N)C(F)(F)F + Cl,chlorination of a saturated carbon,-27.4,-26.5
C#CCNC(=O)C(N)C(F)(F)F + C ⇌ C#CCNC(=O)CN + CC(F)(F)F,exchange of groups with methane,-1.3,-3.4
C#CCNC(=O)C(N)C(F)(F)F + O ⇌ C#CCN + NC(C(=O)O)C(F)(F)F,hydrolysis of the C(=O)-N bond,7.0,5.6